Bond lengths and angles (computed, isolated molecules, atoms numbered as in the SMILES, hydrogens last):

**CC(C)(C)c1ccccc1O[C@@H]1CS[C@@]2(NN)OC[C@@H](NO)[C@H]12**

{"bond": "C1-C2", "length_angstrom": 1.530}
{"bond": "C2-C3", "length_angstrom": 1.535}
{"bond": "C2-C4", "length_angstrom": 1.535}
{"bond": "C2-C5", "length_angstrom": 1.529}
{"bond": "C5:C6", "length_angstrom": 1.393}
{"bond": "C6:C7", "length_angstrom": 1.393}
{"bond": "C7:C8", "length_angstrom": 1.382}
{"bond": "C8:C9", "length_angstrom": 1.392}
{"bond": "C9:C10", "length_angstrom": 1.393}
{"bond": "C10-O11", "length_angstrom": 1.370}
{"bond": "O11-C12", "length_angstrom": 1.418}
{"bond": "C12-C13", "length_angstrom": 1.564}
{"bond": "C13-S14", "length_angstrom": 1.840}
{"bond": "S14-C15", "length_angstrom": 1.812}
{"bond": "C15-N16", "length_angstrom": 1.444}
{"bond": "N16-N17", "length_angstrom": 1.424}
{"bond": "C15-O18", "length_angstrom": 1.413}
{"bond": "O18-C19", "length_angstrom": 1.447}
{"bond": "C19-C20", "length_angstrom": 1.563}
{"bond": "C20-N21", "length_angstrom": 1.457}
{"bond": "N21-O22", "length_angstrom": 1.437}
{"bond": "C20-C23", "length_angstrom": 1.513}
{"bond": "C10:C5", "length_angstrom": 1.414}
{"bond": "C23-C12", "length_angstrom": 1.510}
{"bond": "C23-C15", "length_angstrom": 1.513}

{"angle": "C1-C2-C3", "value_degrees": 107.1}
{"angle": "C1-C2-C4", "value_degrees": 106.9}
{"angle": "C1-C2-C5", "value_degrees": 111.9}
{"angle": "C3-C2-C4", "value_degrees": 110.8}
{"angle": "C3-C2-C5", "value_degrees": 109.9}
{"angle": "C4-C2-C5", "value_degrees": 110.2}
{"angle": "C2-C5-C6", "value_degrees": 121.2}
{"angle": "C2-C5-C10", "value_degrees": 122.2}
{"angle": "C6-C5-C10", "value_degrees": 116.7}
{"angle": "C5-C6-C7", "value_degrees": 122.9}
{"angle": "C6-C7-C8", "value_degrees": 119.3}
{"angle": "C7-C8-C9", "value_degrees": 119.7}
{"angle": "C8-C9-C10", "value_degrees": 120.6}
{"angle": "C9-C10-O11", "value_degrees": 122.1}

**CC(C)(C)c1ccccc1O[C@@H]1CS[C@@]2(NN)OC[C@H](NO)[C@H]12**

{"bond": "C1-C2", "length_angstrom": 1.534}
{"bond": "C2-C3", "length_angstrom": 1.530}
{"bond": "C2-C4", "length_angstrom": 1.534}
{"bond": "C2-C5", "length_angstrom": 1.530}
{"bond": "C5:C6", "length_angstrom": 1.396}
{"bond": "C6:C7", "length_angstrom": 1.391}
{"bond": "C7:C8", "length_angstrom": 1.384}
{"bond": "C8:C9", "length_angstrom": 1.389}
{"bond": "C9:C10", "length_angstrom": 1.392}
{"bond": "C10-O11", "length_angstrom": 1.376}
{"bond": "O11-C12", "length_angstrom": 1.422}
{"bond": "C12-C13", "length_angstrom": 1.559}
{"bond": "C13-S14", "length_angstrom": 1.838}
{"bond": "S14-C15", "length_angstrom": 1.830}
{"bond": "C15-N16", "length_angstrom": 1.451}
{"bond": "N16-N17", "length_angstrom": 1.421}
{"bond": "C15-O18", "length_angstrom": 1.392}
{"bond": "O18-C19", "length_angstrom": 1.455}
{"bond": "C19-C20", "length_angstrom": 1.558}
{"bond": "C20-N21", "length_angstrom": 1.455}
{"bond": "N21-O22", "length_angstrom": 1.443}
{"bond": "C20-C23", "length_angstrom": 1.528}
{"bond": "C10:C5", "length_angstrom": 1.410}
{"bond": "C23-C12", "length_angstrom": 1.520}
{"bond": "C23-C15", "length_angstrom": 1.518}

{"angle": "C1-C2-C3", "value_degrees": 106.9}
{"angle": "C1-C2-C4", "value_degrees": 110.5}
{"angle": "C1-C2-C5", "value_degrees": 110.8}
{"angle": "C3-C2-C4", "value_degrees": 106.9}
{"angle": "C3-C2-C5", "value_degrees": 111.7}
{"angle": "C4-C2-C5", "value_degrees": 109.9}
{"angle": "C2-C5-C6", "value_degrees": 121.0}
{"angle": "C2-C5-C10", "value_degrees": 122.6}
{"angle": "C6-C5-C10", "value_degrees": 116.4}
{"angle": "C5-C6-C7", "value_degrees": 122.9}
{"angle": "C6-C7-C8", "value_degrees": 119.3}
{"angle": "C7-C8-C9", "value_degrees": 119.6}
{"angle": "C8-C9-C10", "value_degrees": 120.6}
{"angle": "C9-C10-O11", "value_degrees": 121.6}